Calculated geometry and vibrations of NC(=O)c1cccc(N[C@@]23NCC[C@@H]2CCCN3C(F)(F)F)c1, C15H19F3N4O (isolated molecules, Å, at the energy minimum)

42
NC(=O)c1cccc(N[C@@]23NCC[C@@H]2CCCN3C(F)(F)F)c1 C15H19F3N4O
C 0.081 2.230 0.955
H -0.768 0.408 3.450
H -0.505 2.809 0.240
H 2.121 2.961 1.141
H -0.103 1.154 -1.158
C 1.576 2.183 0.610
N -1.554 0.358 1.548
H -2.288 2.857 2.445
C -0.123 2.782 2.368
F -2.917 -0.397 -0.121
C 2.023 0.764 1.035
F -3.807 0.475 1.618
H 2.425 0.223 0.174
H -2.522 0.533 3.391
N -0.393 0.403 -0.556
F -2.837 1.730 0.169
H 1.753 2.334 -0.454
H 1.914 -3.337 -5.783
C 0.613 -3.361 -2.119
H -0.008 3.867 2.337
C -1.459 2.386 2.979
H 0.861 -0.067 -2.839
C -0.304 0.740 0.858
H 0.898 -4.331 -2.502
H 0.675 2.393 3.004
C 0.908 -2.193 -2.823
H -1.509 2.721 4.016
C -0.018 -3.265 -0.885
C -0.054 -0.854 -1.046
H 0.816 -0.875 1.435
O 2.151 -1.204 -4.592
C -2.744 0.541 0.810
H -0.907 -1.974 0.582
C 0.591 -0.955 -2.281
H -0.253 -4.163 -0.331
H 2.788 0.784 1.808
N 1.570 -3.373 -4.840
C -0.367 -2.030 -0.353
C -1.602 0.873 2.930
C 1.591 -2.192 -4.155
H 0.881 -4.066 -4.622
N 0.806 0.129 1.560

Harmonic vibrations (cm^-1): 25, 44, 51, 72, 79, 96, 111, 128, 155, 170, 192, 226, 244, 278, 296, 316, 347, 362, 368, 379, 394, 409, 419, 432, 470, 487, 494, 514, 539, 546, 587, 597, 621, 625, 647, 671, 701, 706, 728, 758, 763, 782, 812, 817, 844, 875, 879, 908, 911, 918, 920, 934, 958, 986, 996, 1012, 1026, 1056, 1073, 1084, 1097, 1104, 1116, 1120, 1138, 1142, 1159, 1172, 1191, 1197, 1205, 1230, 1252, 1267, 1273, 1283, 1289, 1292, 1324, 1336, 1350, 1354, 1370, 1378, 1384, 1386, 1406, 1410, 1438, 1462, 1488, 1497, 1508, 1511, 1521, 1539, 1549, 1625, 1634, 1659, 1755, 3023, 3034, 3043, 3064, 3072, 3084, 3088, 3091, 3104, 3113, 3162, 3181, 3184, 3198, 3208, 3542, 3600, 3614, 3733
Zero-point energy: 215.0 kcal/mol
Entropy at 298.15 K (vibrations below 60 cm^-1 counted as 60): 600.6 J/(mol K)
Rotational constants (GHz): 0.502, 0.163, 0.143